Conformers, calculated (gas phase, atoms numbered as in the SMILES, hydrogens last, machine-learned potential, ±0.4 kJ/mol)

COCC(=O)/C=C(/O)c1ccc(N)cc1:

conformer: shape, ΔE (kJ/mol)
1: C1-O2-C3-C4 -74°; O2-C3-C4-O5 156°; C3-C4-C6-C7 170°; C6-C7-O8-H22 -170°; C6-C7-C9-C10 50°, 0.00
2: C1-O2-C3-C4 179°; O2-C3-C4-O5 175°; C3-C4-C6-C7 -175°; C6-C7-O8-H22 170°; C6-C7-C9-C10 -48°, 1.33
3: C1-O2-C3-C4 74°; O2-C3-C4-O5 -1°; C3-C4-C6-C7 174°; C6-C7-O8-H22 -169°; C6-C7-C9-C10 -136°, 2.52

CC(C)[C@@H]1[C@@H](C=O)[C@H](S(C)(=O)=O)CC[C@H]1C(F)F:

1: C1-C2-C4-C5 -60°; C4-C5-C6-O7 61°; C5-C8-S9-C10 164°; C14-C15-C16-F17 66°; C2 on C4 equatorial; C6 on C5 equatorial; S9 on C8 equatorial; C16 on C15 equatorial, 0.00
2: C1-C2-C4-C5 -76°; C4-C5-C6-O7 79°; C5-C8-S9-C10 109°; C14-C15-C16-F17 -157°; C2 on C4 equatorial; C6 on C5 equatorial; S9 on C8 equatorial; C16 on C15 equatorial, 2.56
3: C1-C2-C4-C5 79°; C4-C5-C6-O7 -116°; C5-C8-S9-C10 -48°; C14-C15-C16-F17 65°; C2 on C4 equatorial; C6 on C5 equatorial; S9 on C8 equatorial; C16 on C15 equatorial, 4.02
4: C1-C2-C4-C5 86°; C4-C5-C6-O7 -92°; C5-C8-S9-C10 174°; C14-C15-C16-F17 63°; C2 on C4 equatorial; C6 on C5 equatorial; S9 on C8 equatorial; C16 on C15 equatorial, 7.77

CC(C)[C@@H]1[C@H](C=O)[C@@H](S(C)(=O)=O)CC[C@@H]1C(F)F:

1: C1-C2-C4-C5 -174°; C4-C5-C6-O7 51°; C5-C8-S9-C10 -163°; C14-C15-C16-F17 64°; C2 on C4 equatorial; C6 on C5 axial; S9 on C8 axial; C16 on C15 axial, 0.00
2: C1-C2-C4-C5 -50°; C4-C5-C6-O7 -134°; C5-C8-S9-C10 -67°; C14-C15-C16-F17 172°, 5.51
3: C1-C2-C4-C5 -85°; C4-C5-C6-O7 -110°; C5-C8-S9-C10 -105°; C14-C15-C16-F17 -51°; C2 on C4 axial; C6 on C5 equatorial; S9 on C8 equatorial; C16 on C15 equatorial, 6.21
4: C1-C2-C4-C5 -85°; C4-C5-C6-O7 96°; C5-C8-S9-C10 51°; C14-C15-C16-F17 -177°; C2 on C4 axial; C6 on C5 equatorial; S9 on C8 equatorial; C16 on C15 equatorial, 9.42
5: C1-C2-C4-C5 78°; C4-C5-C6-O7 -108°; C5-C8-S9-C10 -106°; C14-C15-C16-F17 69°; C2 on C4 axial; C6 on C5 equatorial; S9 on C8 equatorial; C16 on C15 equatorial, 10.23

CC(=O)/C(=C/CCc1nnon1)[C@@H]1CCCCN1:

1: C1-C2-C4-C5 15°; C4-C5-C6-C7 -72°; C5-C6-C7-C8 175°; C6-C7-C8-N9 69°; C2-C4-C13-C14 59°; C4 on C13 equatorial; hydrogen bond N18-H···O3 2.28 Å, 0.00
2: C1-C2-C4-C5 6°; C4-C5-C6-C7 -139°; C5-C6-C7-C8 62°; C6-C7-C8-N9 65°; C2-C4-C13-C14 -101°; C4 on C13 equatorial, 11.09
3: C1-C2-C4-C5 -2°; C4-C5-C6-C7 113°; C5-C6-C7-C8 -61°; C6-C7-C8-N9 88°; C2-C4-C13-C14 69°; hydrogen bond N18-H···O3 2.17 Å, 20.33
4: C1-C2-C4-C5 -8°; C4-C5-C6-C7 -97°; C5-C6-C7-C8 -62°; C6-C7-C8-N9 -65°; C2-C4-C13-C14 72°; hydrogen bond N18-H···O3 2.18 Å, 23.41

O=C(NCCl)OCCc1ccccc1:

1: O1-C2-N3-C4 16°; C2-N3-C4-Cl5 84°; O1-C2-O6-C7 4°; C2-O6-C7-C8 78°; O6-C7-C8-C9 58°, 0.00
2: O1-C2-N3-C4 16°; C2-N3-C4-Cl5 85°; O1-C2-O6-C7 0°; C2-O6-C7-C8 -171°; O6-C7-C8-C9 65°, 1.97
3: O1-C2-N3-C4 -171°; C2-N3-C4-Cl5 77°; O1-C2-O6-C7 -3°; C2-O6-C7-C8 164°; O6-C7-C8-C9 57°, 2.79
4: O1-C2-N3-C4 -163°; C2-N3-C4-Cl5 84°; O1-C2-O6-C7 1°; C2-O6-C7-C8 85°; O6-C7-C8-C9 62°, 2.83
5: O1-C2-N3-C4 -165°; C2-N3-C4-Cl5 76°; O1-C2-O6-C7 2°; C2-O6-C7-C8 81°; O6-C7-C8-C9 180°, 2.92